Relaxed molecules: calculated positions (Å); atoms in the order of the SMILES, hydrogens last

# C=C(C)/C(O)=C/C(=O)CC1CCC1

atom x y z
C1 1.257 1.900 4.319
C2 0.567 1.023 3.580
C3 -0.476 0.123 4.173
C4 0.828 0.929 2.135
O5 1.767 1.749 1.673
C6 0.165 0.066 1.312
C7 0.458 0.009 -0.104
O8 1.317 0.733 -0.625
C9 -0.321 -0.977 -0.941
C10 -0.009 -0.905 -2.416
C11 -0.841 -1.780 -3.380
C12 -0.805 -0.615 -4.392
C13 -0.470 0.331 -3.218
H14 1.078 1.983 5.381
H15 2.003 2.540 3.872
H16 -1.454 0.299 3.726
H17 -0.227 -0.927 4.018
H18 -0.554 0.299 5.244
H19 1.826 1.570 0.700
H20 -0.592 -0.586 1.714
H21 -1.386 -0.800 -0.767
H22 -0.116 -1.978 -0.546
H23 1.056 -1.068 -2.581
H24 -1.850 -1.931 -2.992
H25 -0.429 -2.741 -3.683
H26 0.038 -0.711 -5.074
H27 -1.706 -0.415 -4.968
H28 -1.377 0.756 -2.783
H29 0.253 1.125 -3.378

# COC/C(C)=C/NC(C)=O

atom x y z
C1 -1.228 2.973 -0.426
O2 -2.192 2.251 0.310
C3 -2.189 0.871 -0.012
C4 -0.948 0.164 0.450
C5 -0.654 0.226 1.918
C6 -0.193 -0.481 -0.445
N7 0.947 -1.224 -0.137
C8 1.722 -1.813 -1.105
C9 2.914 -2.580 -0.591
O10 1.472 -1.714 -2.288
H11 -0.212 2.642 -0.198
H12 -1.337 4.017 -0.153
H13 -1.395 2.861 -1.502
H14 -3.066 0.464 0.493
H15 -2.316 0.734 -1.092
H16 -1.238 -0.515 2.470
H17 -0.926 1.207 2.303
H18 0.400 0.064 2.147
H19 -0.425 -0.485 -1.500
H20 1.206 -1.347 0.823
H21 3.819 -2.045 -0.873
H22 2.904 -2.717 0.488
H23 2.934 -3.551 -1.079

# C[S@@](=O)[C@H]1C[C@@H]1c1cccs1

atom x y z
C1 1.785 -1.995 -1.596
S2 2.622 -0.442 -1.265
O3 2.385 0.426 -2.446
C4 1.487 0.119 -0.003
C5 1.228 1.591 0.070
C6 0.159 0.671 -0.448
C7 -1.042 0.381 0.360
C8 -1.656 1.162 1.299
C9 -2.798 0.542 1.880
C10 -3.032 -0.701 1.370
S11 -1.866 -1.124 0.189
H12 2.332 -2.491 -2.393
H13 1.793 -2.607 -0.695
H14 0.767 -1.777 -1.911
H15 1.530 -0.450 0.916
H16 1.111 2.019 1.054
H17 1.715 2.207 -0.671
H18 0.031 0.705 -1.523
H19 -1.307 2.151 1.555
H20 -3.418 1.000 2.636
H21 -3.825 -1.386 1.620

# NCN[C@@H](Cc1ccccc1)C(=O)O

atom x y z
N1 0.117 1.076 -2.963
C2 -1.139 0.453 -2.555
N3 -1.071 -0.166 -1.246
C4 -0.022 -1.171 -1.082
C5 1.237 -0.680 -0.350
C6 0.912 0.017 0.943
C7 0.911 1.411 1.012
C8 0.562 2.071 2.186
C9 0.205 1.340 3.312
C10 0.206 -0.051 3.258
C11 0.557 -0.708 2.085
C12 -0.596 -2.416 -0.392
O13 0.089 -3.335 -0.028
O14 -1.922 -2.404 -0.256
H15 0.131 1.227 -3.962
H16 0.225 1.983 -2.526
H17 -1.369 -0.324 -3.283
H18 -1.983 1.147 -2.531
H19 -0.989 0.540 -0.523
H20 0.283 -1.504 -2.076
H21 1.762 0.002 -1.016
H22 1.869 -1.548 -0.168
H23 1.205 1.982 0.139
H24 0.575 3.152 2.222
H25 -0.065 1.848 4.227
H26 -0.064 -0.626 4.132
H27 0.562 -1.789 2.051
H28 -2.189 -1.529 -0.608

# COc1ccc([C@@H]2C[C@@H]2C(C)C)cc1

atom x y z
C1 0.481 -4.765 1.173
O2 1.269 -3.994 0.290
C3 1.159 -2.640 0.395
C4 0.346 -1.982 1.308
C5 0.316 -0.585 1.325
C6 1.074 0.173 0.443
C7 1.068 1.660 0.409
C8 0.135 2.499 1.240
C9 -0.057 2.441 -0.247
C10 -1.257 1.741 -0.829
C11 -0.971 1.293 -2.258
C12 -2.479 2.652 -0.775
C13 1.892 -0.516 -0.464
C14 1.941 -1.896 -0.493
H15 -0.583 -4.571 1.025
H16 0.742 -4.567 2.214
H17 0.695 -5.802 0.938
H18 -0.259 -2.529 2.014
H19 -0.310 -0.094 2.057
H20 2.051 2.087 0.256
H21 -0.603 1.987 1.842
H22 0.530 3.399 1.685
H23 0.259 3.315 -0.805
H24 -1.460 0.853 -0.225
H25 -1.831 0.779 -2.689
H26 -0.747 2.157 -2.887
H27 -0.117 0.617 -2.292
H28 -2.692 2.962 0.248
H29 -2.308 3.552 -1.370
H30 -3.361 2.151 -1.173
H31 2.500 0.049 -1.159
H32 2.575 -2.423 -1.191

# C=C[C@@H](O)/C=C/c1ccc(OC)cc1

atom x y z
C1 -0.347 -4.919 -2.280
C2 0.086 -3.662 -2.312
C3 -0.802 -2.454 -2.318
O4 -2.154 -2.888 -2.397
C5 -0.582 -1.625 -1.088
C6 -0.172 -0.351 -1.129
C7 0.066 0.534 0.014
C8 -0.001 0.098 1.346
C9 0.217 0.967 2.393
C10 0.514 2.312 2.145
O11 0.711 3.084 3.244
C12 1.004 4.450 3.023
C13 0.594 2.767 0.834
C14 0.371 1.873 -0.213
H15 0.350 -5.743 -2.269
H16 -1.404 -5.141 -2.269
H17 1.148 -3.444 -2.325
H18 -0.551 -1.845 -3.195
H19 -2.708 -2.115 -2.273
H20 -0.788 -2.127 -0.149
H21 0.004 0.095 -2.104
H22 -0.220 -0.938 1.564
H23 0.168 0.632 3.419
H24 1.934 4.569 2.465
H25 0.192 4.943 2.485
H26 1.110 4.896 4.005
H27 0.826 3.797 0.612
H28 0.435 2.235 -1.231

# C=C(C)[C@@H](N)Cc1ccc(C(F)(F)F)cc1

atom x y z
C1 -2.024 3.205 -1.508
C2 -0.924 2.904 -0.814
C3 -0.135 3.941 -0.071
C4 -0.430 1.479 -0.763
N5 0.923 1.414 -1.320
C6 -0.398 0.945 0.675
C7 -0.027 -0.510 0.720
C8 1.276 -0.912 1.011
C9 1.627 -2.257 1.002
C10 0.668 -3.216 0.700
C11 1.051 -4.663 0.634
F12 0.035 -5.467 0.964
F13 2.070 -4.952 1.451
F14 1.436 -5.017 -0.602
C15 -0.638 -2.834 0.410
C16 -0.977 -1.489 0.423
H17 -2.577 2.442 -2.039
H18 -2.397 4.219 -1.559
H19 -0.514 4.939 -0.284
H20 -0.195 3.779 1.007
H21 0.917 3.891 -0.346
H22 -1.145 0.863 -1.325
H23 0.908 1.722 -2.284
H24 1.250 0.456 -1.323
H25 -1.384 1.092 1.118
H26 0.324 1.527 1.249
H27 2.021 -0.164 1.248
H28 2.638 -2.558 1.234
H29 -1.382 -3.584 0.187
H30 -1.996 -1.194 0.205